**Electron affinities of radicals (calculated, gas phase, 298.15 K, machine-learned potential, ±0.02 eV)**

radical: anion | electron affinity (eV)
OC(C[S])CC(F)(F)F: OC(C[S-])CC(F)(F)F | 2.765
OC(C[S])CCc1ccccc1: OC(C[S-])CCc1ccccc1 | 2.516
OC(C[S])CS: OC(C[S-])CS | 2.581
[O]C(Cc1ccccc1)Cc1ccccc1: [O-]C(Cc1ccccc1)Cc1ccccc1 | 2.417
[O]C(CCl)CCO: [O-]C(CCl)CCO | 2.918
[O]CCC(O)Cc1ccccc1: [O-]CCC(O)Cc1ccccc1 | 2.678
[O]C(CCO)Cc1ccccc1: [O-]C(CCO)Cc1ccccc1 | 2.938